**Calculated electron affinities of radicals (isolated molecules, 298.15 K, machine-learned potential, ±1.8 kJ/mol)**

radical: anion | electron affinity (kJ/mol)
- N#C[CH]CCCO: N#C[CH-]CCCO | 142.7
- N#CCCCC[O]: N#CCCCC[O-] | 225.9
- [S]c1cccc(CCC2CC2)c1: [S-]c1cccc(CCC2CC2)c1 | 228.2
- CC(O)C([O])[SiH3]: CC(O)C([O-])[SiH3] | 229.2
- CC([O])C(O)[SiH3]: CC([O-])C(O)[SiH3] | 263.0